# Geometry and vibrations, calculated (isolated molecules, Å, at the energy minimum)

## C#CCCC(=O)/C=C\CN, C8H11NO

21
C8H11NO
N 3.412 0.951 0.581
C 2.822 -0.272 1.124
H 0.657 -1.779 -1.189
H -2.248 1.047 1.007
H 2.070 0.026 1.852
C 0.991 -1.047 -0.464
H 3.600 -0.819 1.655
H -2.045 1.809 -0.547
C -3.735 0.575 -0.395
O 0.365 1.068 0.409
H 2.812 -2.013 -0.247
C 2.206 -1.179 0.090
H 2.672 1.500 0.163
H -5.878 0.052 -0.919
H 4.076 0.729 -0.149
C 0.029 0.026 -0.126
C -1.412 -0.246 -0.492
C -4.873 0.291 -0.677
H -1.465 -0.404 -1.572
H -1.712 -1.193 -0.039
C -2.345 0.879 -0.065

Frequencies (harmonic, cm-1): 31, 66, 79, 87, 116, 186, 222, 278, 324, 334, 352, 390, 480, 504, 593, 644, 650, 737, 745, 802, 862, 881, 930, 969, 1004, 1015, 1033, 1057, 1107, 1124, 1179, 1194, 1266, 1302, 1314, 1371, 1396, 1401, 1448, 1461, 1483, 1498, 1651, 1663, 1738, 2177, 3038, 3067, 3067, 3075, 3110, 3118, 3143, 3171, 3465, 3497, 3587
Zero-point energy: 109.3 kcal/mol
Entropy at 298.15 K (vibrations below 60 cm^-1 counted as 60): 441.0 J/(mol K)
Rotational constants (GHz): 4.540, 0.498, 0.463

## C#CCCC(=O)/C=C/N, C7H9NO

18
C7H9NO
C -0.901 -0.240 -0.256
H 1.310 -1.356 0.764
C -4.245 -0.683 -1.239
N 3.796 -0.351 1.259
H -2.170 1.489 -0.110
C 2.682 0.266 0.786
H 3.720 -1.273 1.647
C -1.989 0.672 -0.808
H -1.223 -0.702 0.680
H 4.552 0.210 1.599
H -1.645 1.133 -1.732
H 2.795 1.316 0.548
C 0.401 0.494 -0.010
H -0.706 -1.065 -0.945
O 0.512 1.681 -0.274
C 1.486 -0.310 0.551
H -5.142 -1.223 -1.410
C -3.233 -0.057 -1.049

Frequencies (harmonic, cm-1): 49, 59, 85, 125, 177, 215, 262, 297, 334, 348, 433, 505, 518, 562, 640, 644, 720, 778, 816, 933, 964, 1012, 1033, 1041, 1084, 1119, 1181, 1278, 1308, 1314, 1327, 1372, 1421, 1465, 1483, 1645, 1681, 1743, 2175, 3040, 3070, 3077, 3112, 3174, 3188, 3465, 3616, 3740
Zero-point energy: 91.0 kcal/mol
Entropy at 298.15 K (vibrations below 60 cm^-1 counted as 60): 419.9 J/(mol K)
Rotational constants (GHz): 6.501, 0.572, 0.529

## C=C(C)/C=C/C(=O)CC(=O)O, C8H10O3

21
C8H10O3
C -1.775 3.109 -1.100
O -2.222 3.347 -2.189
C 0.960 -2.044 0.059
H -1.422 3.568 0.690
C -0.516 1.479 0.527
C 0.298 -0.766 -0.167
H 1.992 -3.321 1.429
H 0.534 0.072 1.768
H 2.290 -1.599 1.683
C -1.090 1.768 -0.843
H -1.817 0.995 -1.094
C 0.153 0.195 0.762
O -1.853 3.972 -0.093
H 1.517 -3.880 -0.835
H 0.758 -2.304 2.178
C 1.035 -2.921 -0.955
H -0.096 -0.612 -1.165
H -0.298 1.678 -1.588
C 1.533 -2.336 1.413
H 0.613 -2.690 -1.924
O -0.594 2.288 1.444

Frequencies (harmonic, cm-1): 16, 54, 73, 92, 132, 204, 208, 213, 269, 399, 409, 433, 450, 506, 529, 613, 635, 713, 714, 856, 866, 879, 879, 920, 936, 971, 1005, 1008, 1046, 1070, 1201, 1229, 1274, 1283, 1324, 1356, 1387, 1419, 1431, 1453, 1478, 1492, 1506, 1649, 1681, 1702, 1834, 3040, 3066, 3104, 3108, 3140, 3149, 3166, 3192, 3243, 3432
Zero-point energy: 105.0 kcal/mol
Entropy at 298.15 K (vibrations below 60 cm^-1 counted as 60): 447.9 J/(mol K)
Rotational constants (GHz): 2.640, 0.449, 0.385

## C=C(C)/C=C\C(=O)CC(N)=O, C8H11NO2

22
C8H11NO2
C 0.135 0.782 1.517
O -0.297 1.711 2.181
C 1.925 0.398 -0.213
H -0.693 0.081 -2.413
C 1.554 -1.398 -1.948
H 0.904 -1.674 -2.775
N -2.774 0.759 1.265
C 1.516 0.843 0.985
H 2.984 0.469 -0.442
H 2.217 1.344 1.640
H -0.807 -0.892 2.344
H -0.355 1.408 -1.168
C -0.685 -0.481 1.338
C 1.070 -0.146 -1.276
H 1.585 -2.229 -1.241
C -2.083 -0.286 0.760
H -3.686 0.947 0.891
O -2.532 -1.058 -0.065
H -2.309 1.423 1.862
C -0.056 0.480 -1.637
H 2.567 -1.262 -2.329
H -0.181 -1.217 0.723

Frequencies (harmonic, cm-1): 35, 49, 51, 83, 160, 182, 205, 251, 273, 375, 384, 390, 423, 473, 525, 531, 607, 633, 665, 714, 743, 797, 842, 898, 918, 941, 968, 986, 1000, 1032, 1071, 1119, 1157, 1203, 1234, 1281, 1340, 1374, 1415, 1432, 1450, 1458, 1488, 1500, 1620, 1659, 1681, 1717, 1765, 3032, 3050, 3092, 3137, 3138, 3146, 3172, 3181, 3240, 3563, 3719
Zero-point energy: 112.3 kcal/mol
Entropy at 298.15 K (vibrations below 60 cm^-1 counted as 60): 451.6 J/(mol K)
Rotational constants (GHz): 1.498, 0.901, 0.645